## Enthalpies of isomers, computed (gas phase, 298.15 K)

### C10H13BF2N4O3 (±0.013 eV)

{"isomer": "C=C[C@](F)(B(O)O)[C@@](C)(CF)c1ncnc(/C=N\\O)n1", "delta_h_relative_to_the_lowest_isomer_listed_ev": 0.043}
{"isomer": "C=C[C@](F)(B(O)O)[C@@](C)(CF)c1ncnc(/C=N/O)n1", "delta_h_relative_to_the_lowest_isomer_listed_ev": 0.041}
{"isomer": "C=C[C@](F)(B(O)O)[C@](C)(CF)c1ncnc(/C=N/O)n1", "delta_h_relative_to_the_lowest_isomer_listed_ev": 0.000}
{"isomer": "C=C[C@](F)(B(O)O)[C@](C)(CF)c1ncnc(/C=N\\O)n1", "delta_h_relative_to_the_lowest_isomer_listed_ev": 0.186}

### C11H16O4 (±0.011 eV)

{"isomer": "C=C[C@H](OC/C=C/CC(C)=O)OC(C)=O", "delta_h_relative_to_the_lowest_isomer_listed_ev": 0.032}
{"isomer": "C=C[C@H](OC/C=C\\CC(C)=O)OC(C)=O", "delta_h_relative_to_the_lowest_isomer_listed_ev": 0.000}

### C13H10N2 (±0.011 eV)

{"isomer": "N#C/C=C(/c1ccc(C#N)cc1)C1CC1", "delta_h_relative_to_the_lowest_isomer_listed_ev": 0.010}
{"isomer": "N#C/C=C(\\c1ccc(C#N)cc1)C1CC1", "delta_h_relative_to_the_lowest_isomer_listed_ev": 0.000}

### C15H20N2O2 (±0.013 eV)

{"isomer": "O=C(N[C@]12CCCN[C@H]1COCC2)c1ccccc1", "delta_h_relative_to_the_lowest_isomer_listed_ev": 0.000}
{"isomer": "O=C(N[C@]12CCCN[C@@H]1COCC2)c1ccccc1", "delta_h_relative_to_the_lowest_isomer_listed_ev": 0.048}

### C6H12O3S2 (±0.009 eV)

{"isomer": "CS[C@H]1CO[C@@H](S(C)(=O)=O)C1", "delta_h_relative_to_the_lowest_isomer_listed_ev": 0.000}
{"isomer": "CS[C@H]1CO[C@H](S(C)(=O)=O)C1", "delta_h_relative_to_the_lowest_isomer_listed_ev": 0.004}

### C3H7NS (±0.007 eV)

{"isomer": "C/N=C/SC", "delta_h_relative_to_the_lowest_isomer_listed_ev": 0.000}
{"isomer": "C/N=C\\SC", "delta_h_relative_to_the_lowest_isomer_listed_ev": 0.079}

### C8H14O2S (±0.009 eV)

{"isomer": "CC/C(=C\\S(C)(=O)=O)C1CC1", "delta_h_relative_to_the_lowest_isomer_listed_ev": 0.004}
{"isomer": "CC/C(=C/S(C)(=O)=O)C1CC1", "delta_h_relative_to_the_lowest_isomer_listed_ev": 0.000}

### C7H12FN (±0.008 eV)

{"isomer": "FC/C=N/CC1CCC1", "delta_h_relative_to_the_lowest_isomer_listed_ev": 0.000}
{"isomer": "FC/C=N\\CC1CCC1", "delta_h_relative_to_the_lowest_isomer_listed_ev": 0.136}